# Computed conformers of CCc1cccc(O)c1Oc1nnns1 (gas phase, atoms numbered as in the SMILES, hydrogens last, ±0.1 kcal/mol)

conformer,shape,relative energy (kcal/mol)
1,C1-C2-C3-C4 -102°; C6-C7-O8-H24 171°; C7-C9-O10-C11 -96°; C9-O10-C11-N12 180°,0.00
2,C1-C2-C3-C4 -102°; C6-C7-O8-H24 134°; C7-C9-O10-C11 64°; C9-O10-C11-N12 -17°; hydrogen bond O8-H···N12 1.90 Å,0.08
3,C1-C2-C3-C4 2°; C6-C7-O8-H24 -134°; C7-C9-O10-C11 -63°; C9-O10-C11-N12 17°; hydrogen bond O8-H···N12 1.90 Å,0.95
4,C1-C2-C3-C4 -68°; C6-C7-O8-H24 -175°; C7-C9-O10-C11 107°; C9-O10-C11-N12 -7°,1.13
5,C1-C2-C3-C4 -11°; C6-C7-O8-H24 176°; C7-C9-O10-C11 -107°; C9-O10-C11-N12 3°,1.38